Computed conformers (isolated molecules, atoms numbered as in the SMILES, hydrogens last, from a machine-learned potential, ±0.4 kJ/mol)

CC[C@H]1C(=O)NC(=O)[C@H]1C(F)(F)F:

conformer: shape | energy above the lowest (kJ/mol)
1: C1-C2-C3-C4 161°; C7-C9-C10-F11 -176° | 0.0
2: C1-C2-C3-C4 71°; C7-C9-C10-F11 -176° | 2.2
3: C1-C2-C3-C4 -46°; C7-C9-C10-F11 -67° | 2.8
4: C1-C2-C3-C4 160°; C7-C9-C10-F11 -178° | 8.5
5: C1-C2-C3-C4 -52°; C7-C9-C10-F11 175° | 9.9

CC[C@H]1C(=O)NC(=O)[C@@H]1C(F)(F)F:

1: C1-C2-C3-C4 173°; C7-C9-C10-F11 -57° | 0.0
2: C1-C2-C3-C4 -57°; C7-C9-C10-F11 -175° | 0.1
3: C1-C2-C3-C4 70°; C7-C9-C10-F11 -174° | 2.7

CC(C)(c1ccco1)[C@H](C#Cc1ccccc1C#N)[N+](=O)[O-]:

1: C1-C2-C4-C5 -128°; C1-C2-C9-C10 175°; C2-C9-N20-O21 79° | 0.0
2: C1-C2-C4-C5 5°; C1-C2-C9-C10 58°; C2-C9-N20-O21 84° | 3.3
3: C1-C2-C4-C5 21°; C1-C2-C9-C10 -60°; C2-C9-N20-O21 -88° | 5.5
4: C1-C2-C4-C5 -138°; C1-C2-C9-C10 53°; C2-C9-N20-O21 -101° | 7.9

CC(C)CC(=O)NCCl:

1: C1-C2-C4-C5 174°; C2-C4-C5-O6 -61°; C4-C5-N7-C8 -170°; C5-N7-C8-Cl9 87° | 0.0
2: C1-C2-C4-C5 -70°; C2-C4-C5-O6 -9°; C4-C5-N7-C8 -13°; C5-N7-C8-Cl9 -78° | 8.1
3: C1-C2-C4-C5 176°; C2-C4-C5-O6 99°; C4-C5-N7-C8 -18°; C5-N7-C8-Cl9 -75° | 10.2
4: C1-C2-C4-C5 63°; C2-C4-C5-O6 0°; C4-C5-N7-C8 -15°; C5-N7-C8-Cl9 -76° | 13.9